# Calculated conformers (gas phase, atoms numbered as in the SMILES, hydrogens last, machine-learned potential, ±0.4 kJ/mol)

## BrC[C@H]1CO1

{"conformer": "1", "shape": "Br1-C2-C3-C4 93°", "relative_energy_kj_per_mol": 0.00}
{"conformer": "2", "shape": "Br1-C2-C3-C4 -148°", "relative_energy_kj_per_mol": 2.83}
{"conformer": "3", "shape": "Br1-C2-C3-C4 -22°", "relative_energy_kj_per_mol": 6.53}

## CN(C)CBr

{"conformer": "1", "shape": "C1-N2-C4-Br5 -67°", "relative_energy_kj_per_mol": 0.00}
{"conformer": "2", "shape": "C1-N2-C4-Br5 73°", "relative_energy_kj_per_mol": 30.31}

## FC(F)(F)OCBr

{"conformer": "1", "shape": "F1-C2-O5-C6 62°; C2-O5-C6-Br7 94°", "relative_energy_kj_per_mol": 0.00}
{"conformer": "2", "shape": "F1-C2-O5-C6 60°; C2-O5-C6-Br7 -180°", "relative_energy_kj_per_mol": 6.58}

## FC(F)CBr

{"conformer": "1", "shape": "F1-C2-C4-Br5 69°", "relative_energy_kj_per_mol": 0.00}
{"conformer": "2", "shape": "F1-C2-C4-Br5 60°", "relative_energy_kj_per_mol": 4.74}